## Conformers, computed (gas phase, atoms numbered as in the SMILES, hydrogens last, machine-learned potential, ±0.4 kJ/mol)

### O=C(N[C@H]1CCN1)c1ccccc1

| conformer | shape | relative energy (kJ/mol) |
| --- | --- | --- |
| 1 | O1-C2-N3-C4 -7°; C2-N3-C4-C5 149°; O1-C2-C8-C9 21° | 0.00 |
| 2 | O1-C2-N3-C4 -4°; C2-N3-C4-C5 117°; O1-C2-C8-C9 157° | 0.28 |
| 3 | O1-C2-N3-C4 -5°; C2-N3-C4-C5 125°; O1-C2-C8-C9 158° | 0.48 |
| 4 | O1-C2-N3-C4 5°; C2-N3-C4-C5 -168°; O1-C2-C8-C9 -21° | 12.36 |
| 5 | O1-C2-N3-C4 -161°; C2-N3-C4-C5 134°; O1-C2-C8-C9 42° | 16.13 |

### O=C(N[C@H]1CCN[C@H](C(F)F)C1)N[C@H]1CNCCC[C@H]2CNS[C@H]21

| conformer | shape | relative energy (kJ/mol) |
| --- | --- | --- |
| 1 | O1-C2-N3-C4 -11°; C2-N3-C4-C5 162°; N7-C8-C9-F10 57°; O1-C2-N13-C14 -16°; C2-N13-C14-C15 151°; hydrogen bond N22-H···N16 2.24 Å | 0.00 |
| 2 | O1-C2-N3-C4 13°; C2-N3-C4-C5 75°; N7-C8-C9-F10 -55°; O1-C2-N13-C14 -11°; C2-N13-C14-C15 162° | 17.74 |
| 3 | O1-C2-N3-C4 -5°; C2-N3-C4-C5 -60°; N7-C8-C9-F10 168°; O1-C2-N13-C14 -128°; C2-N13-C14-C15 153°; N3 on C4 equatorial; C9 on C8 axial | 20.19 |
| 4 | O1-C2-N3-C4 137°; C2-N3-C4-C5 -50°; N7-C8-C9-F10 176°; O1-C2-N13-C14 -2°; C2-N13-C14-C15 156° | 25.35 |
| 5 | O1-C2-N3-C4 -12°; C2-N3-C4-C5 165°; N7-C8-C9-F10 54°; O1-C2-N13-C14 -7°; C2-N13-C14-C15 78° | 28.31 |

### O=C(N[C@H]1CCN[C@H](C(F)F)C1)N[C@H]1CNCCC[C@@H]2CNS[C@@H]21

| conformer | shape | relative energy (kJ/mol) |
| --- | --- | --- |
| 1 | O1-C2-N3-C4 -7°; C2-N3-C4-C5 -64°; N7-C8-C9-F10 -63°; O1-C2-N13-C14 -145°; C2-N13-C14-C15 106° | 0.00 |
| 2 | O1-C2-N3-C4 12°; C2-N3-C4-C5 73°; N7-C8-C9-F10 62°; O1-C2-N13-C14 11°; C2-N13-C14-C15 146°; N3 on C4 axial; C9 on C8 equatorial; hydrogen bond N13-H···N16 2.15 Å | 0.26 |
| 3 | O1-C2-N3-C4 -9°; C2-N3-C4-C5 -64°; N7-C8-C9-F10 -64°; O1-C2-N13-C14 -2°; C2-N13-C14-C15 -56° | 0.71 |
| 4 | O1-C2-N3-C4 -9°; C2-N3-C4-C5 166°; N7-C8-C9-F10 56°; O1-C2-N13-C14 -13°; C2-N13-C14-C15 82° | 2.33 |
| 5 | O1-C2-N3-C4 -13°; C2-N3-C4-C5 164°; N7-C8-C9-F10 -67°; O1-C2-N13-C14 -10°; C2-N13-C14-C15 82° | 2.92 |

### O=C(N[C@H]1CCN[C@H](C(F)F)C1)N[C@@H]1CNCCC[C@H]2CNS[C@H]21

| conformer | shape | relative energy (kJ/mol) |
| --- | --- | --- |
| 1 | O1-C2-N3-C4 8°; C2-N3-C4-C5 71°; N7-C8-C9-F10 -67°; O1-C2-N13-C14 142°; C2-N13-C14-C15 -108°; N3 on C4 axial; C9 on C8 equatorial | 0.00 |
| 2 | O1-C2-N3-C4 -157°; C2-N3-C4-C5 144°; N7-C8-C9-F10 -64°; O1-C2-N13-C14 -5°; C2-N13-C14-C15 -80°; N3 on C4 axial; C9 on C8 equatorial | 9.62 |
| 3 | O1-C2-N3-C4 13°; C2-N3-C4-C5 72°; N7-C8-C9-F10 179°; O1-C2-N13-C14 11°; C2-N13-C14-C15 -85° | 12.74 |
| 4 | O1-C2-N3-C4 8°; C2-N3-C4-C5 72°; N7-C8-C9-F10 -177°; O1-C2-N13-C14 9°; C2-N13-C14-C15 -75°; N3 on C4 axial; C9 on C8 equatorial | 17.32 |
| 5 | O1-C2-N3-C4 9°; C2-N3-C4-C5 159°; N7-C8-C9-F10 -62°; O1-C2-N13-C14 11°; C2-N13-C14-C15 -78° | 18.17 |

### O=C(N[C@H]1CCN[C@@H](C(F)F)C1)N[C@H]1CNCCC[C@@H]2CNS[C@H]21

| conformer | shape | relative energy (kJ/mol) |
| --- | --- | --- |
| 1 | O1-C2-N3-C4 -7°; C2-N3-C4-C5 -61°; N7-C8-C9-F10 178°; O1-C2-N13-C14 -151°; C2-N13-C14-C15 117°; N3 on C4 equatorial; C9 on C8 equatorial | 0.00 |
| 2 | O1-C2-N3-C4 -7°; C2-N3-C4-C5 -60°; N7-C8-C9-F10 -63°; O1-C2-N13-C14 -148°; C2-N13-C14-C15 114°; N3 on C4 equatorial; C9 on C8 equatorial | 0.52 |
| 3 | O1-C2-N3-C4 9°; C2-N3-C4-C5 158°; N7-C8-C9-F10 -62°; O1-C2-N13-C14 12°; C2-N13-C14-C15 90°; N3 on C4 equatorial; C9 on C8 equatorial | 2.35 |
| 4 | O1-C2-N3-C4 175°; C2-N3-C4-C5 -57°; N7-C8-C9-F10 -59°; O1-C2-N13-C14 15°; C2-N13-C14-C15 -59°; N3 on C4 equatorial; C9 on C8 equatorial | 13.80 |
| 5 | O1-C2-N3-C4 5°; C2-N3-C4-C5 161°; N7-C8-C9-F10 -62°; O1-C2-N13-C14 135°; C2-N13-C14-C15 66°; N3 on C4 equatorial; C9 on C8 equatorial; hydrogen bond N3-H···N16 2.12 Å | 18.20 |

### O=C(N[C@H]1CCNC1)[C@@H]1CCO[C@H]2CCC[C@H]12

| conformer | shape | relative energy (kJ/mol) |
| --- | --- | --- |
| 1 | O1-C2-N3-C4 7°; C2-N3-C4-C5 84°; O1-C2-C9-C10 48°; C2 on C9 axial; C14 on C13 equatorial; C16 on C17 equatorial | 0.00 |
| 2 | O1-C2-N3-C4 -5°; C2-N3-C4-C5 160°; O1-C2-C9-C10 50°; C2 on C9 axial; C14 on C13 equatorial; C16 on C17 equatorial | 3.21 |
| 3 | O1-C2-N3-C4 6°; C2-N3-C4-C5 171°; O1-C2-C9-C10 46°; C2 on C9 axial; C14 on C13 equatorial; C16 on C17 equatorial | 5.18 |
| 4 | O1-C2-N3-C4 5°; C2-N3-C4-C5 175°; O1-C2-C9-C10 48°; C2 on C9 axial; C14 on C13 equatorial; C16 on C17 equatorial | 8.33 |
| 5 | O1-C2-N3-C4 7°; C2-N3-C4-C5 84°; O1-C2-C9-C10 -162°; C2 on C9 axial; C14 on C13 equatorial; C16 on C17 equatorial | 11.28 |